**Conformers (calculated, isolated molecules, atoms numbered as in the SMILES, hydrogens last, ±0.1 kcal/mol)**

**O=C[C@H](F)/C=C\Oc1ccccc1**

conformer: shape, relative energy (kcal/mol)
- 1: O1-C2-C3-F4 175°; C2-C3-C5-C6 -117°; C5-C6-O7-C8 -153°; C6-O7-C8-C9 -151°, 0.00
- 2: O1-C2-C3-F4 162°; C2-C3-C5-C6 -131°; C5-C6-O7-C8 152°; C6-O7-C8-C9 -33°, 0.04
- 3: O1-C2-C3-F4 -171°; C2-C3-C5-C6 38°; C5-C6-O7-C8 -147°; C6-O7-C8-C9 33°, 0.12

**C#Cc1cnccc1OC(C)=O**

- 1: C7-C8-O9-C10 110°; C8-O9-C10-C11 172°, 0.00
- 2: C7-C8-O9-C10 109°; C8-O9-C10-C11 -9°, 3.89

**CC(=O)O[C@H](NC(C)C)C(=O)O**

- 1: C1-C2-O4-C5 171°; C2-O4-C5-N6 67°; O4-C5-N6-C7 68°; C5-N6-C7-C8 74°; O4-C5-C10-O11 -27°; hydrogen bond N6-H···O3 2.21 Å; hydrogen bond O12-H···N6 2.01 Å, 0.00
- 2: C1-C2-O4-C5 -177°; C2-O4-C5-N6 -179°; O4-C5-N6-C7 66°; C5-N6-C7-C8 71°; O4-C5-C10-O11 38°, 0.76
- 3: C1-C2-O4-C5 -172°; C2-O4-C5-N6 -140°; O4-C5-N6-C7 71°; C5-N6-C7-C8 -167°; O4-C5-C10-O11 -28°; hydrogen bond O12-H···N6 2.04 Å, 1.15
- 4: C1-C2-O4-C5 -177°; C2-O4-C5-N6 69°; O4-C5-N6-C7 48°; C5-N6-C7-C8 60°; O4-C5-C10-O11 142°, 1.47
- 5: C1-C2-O4-C5 -176°; C2-O4-C5-N6 -180°; O4-C5-N6-C7 78°; C5-N6-C7-C8 170°; O4-C5-C10-O11 37°, 1.75

**CC(=O)O[C@H](CC1CCC1)[N+](=O)[O-]**

- 1: C1-C2-O4-C5 -175°; C2-O4-C5-C6 -168°; O4-C5-C6-C7 -61°; C5-C6-C7-C8 -78°; O4-C5-N11-O12 -173°, 0.00
- 2: C1-C2-O4-C5 -175°; C2-O4-C5-C6 -168°; O4-C5-C6-C7 67°; C5-C6-C7-C8 65°; O4-C5-N11-O12 -171°, 0.01
- 3: C1-C2-O4-C5 -175°; C2-O4-C5-C6 -169°; O4-C5-C6-C7 -61°; C5-C6-C7-C8 176°; O4-C5-N11-O12 -172°, 0.20
- 4: C1-C2-O4-C5 -177°; C2-O4-C5-C6 -173°; O4-C5-C6-C7 176°; C5-C6-C7-C8 -167°; O4-C5-N11-O12 26°, 0.62
- 5: C1-C2-O4-C5 -175°; C2-O4-C5-C6 -168°; O4-C5-C6-C7 -61°; C5-C6-C7-C8 82°; O4-C5-N11-O12 9°, 1.69

**CC(=O)N[C@H](/C=C\c1nnns1)N(C)C**

- 1: C1-C2-N4-C5 178°; C2-N4-C5-C6 -128°; N4-C5-C6-C7 28°; C6-C7-C8-N9 -100°; N4-C5-N13-C14 58°, 0.00
- 2: C1-C2-N4-C5 173°; C2-N4-C5-C6 -76°; N4-C5-C6-C7 107°; C6-C7-C8-N9 42°; N4-C5-N13-C14 170°, 0.02
- 3: C1-C2-N4-C5 180°; C2-N4-C5-C6 -130°; N4-C5-C6-C7 -74°; C6-C7-C8-N9 54°; N4-C5-N13-C14 -174°; hydrogen bond N4-H···N9 2.11 Å, 0.04
- 4: C1-C2-N4-C5 -168°; C2-N4-C5-C6 -69°; N4-C5-C6-C7 131°; C6-C7-C8-N9 25°; N4-C5-N13-C14 -159°, 1.25
- 5: C1-C2-N4-C5 -177°; C2-N4-C5-C6 -133°; N4-C5-C6-C7 -157°; C6-C7-C8-N9 113°; N4-C5-N13-C14 -71°, 1.63

**CC(=O)OC#CCCl**

- 1: C1-C2-O4-C5 178°, 0.00
- 2: C1-C2-O4-C5 0°, 2.30
- 3: C1-C2-O4-C5 0°, 2.31
- 4: C1-C2-O4-C5 1°, 3.40